Distorted molecules, computed positions (bohr), displacements from the relaxed shape (bohr), forces (hartree/bohr, ±0.00018) and work on the way back, half of force times distance (hartree). Atoms in the order of the SMILES, hydrogens last

CC(=O)C[C@H](CP(C)C)OC(C)=O

Positions:
C1 -4.813 -3.198 -5.254
C2 -4.111 -0.931 -3.684
O3 -5.683 0.525 -2.883
C4 -1.315 -0.571 -3.180
C5 -0.797 1.274 -1.061
C6 1.983 1.931 -0.755
P7 4.101 -0.759 -0.024
C8 7.128 1.030 -0.333
C9 3.775 -0.921 3.429
O10 -1.757 0.062 1.189
C11 -2.443 1.617 3.084
C12 -3.621 0.156 5.205
O13 -2.143 3.871 3.040
H14 -3.606 -3.333 -6.917
H15 -6.784 -3.090 -5.807
H16 -4.502 -4.902 -4.138
H17 -0.429 -2.393 -2.796
H18 -0.460 0.127 -4.929
H19 -1.890 2.993 -1.346
H20 2.643 2.732 -2.542
H21 2.181 3.398 0.684
H22 7.511 1.496 -2.128
H23 8.621 -0.209 0.509
H24 7.034 2.710 0.964
H25 2.007 -1.844 3.917
H26 3.826 0.954 4.291
H27 5.321 -2.050 4.189
H28 -5.389 -0.669 4.553
H29 -2.384 -1.382 5.780
H30 -3.977 1.413 6.783

Displacements:
C1 0.000 0.000 0.000
C2 0.000 0.000 0.000
O3 0.000 0.000 0.000
C4 0.000 0.000 0.000
C5 0.000 0.000 0.000
C6 0.000 0.000 0.000
P7 0.000 0.000 0.000
C8 0.032 0.039 -0.158
C9 0.000 0.000 0.000
O10 0.000 0.000 0.000
C11 0.000 0.000 0.000
C12 0.000 0.000 0.000
O13 0.000 0.000 0.000
H14 0.000 0.000 0.000
H15 0.000 0.000 0.000
H16 0.000 0.000 0.000
H17 0.000 0.000 0.000
H18 0.000 0.000 0.000
H19 0.000 0.000 0.000
H20 0.000 0.000 0.000
H21 0.000 0.000 0.000
H22 0.000 0.000 0.000
H23 0.000 0.000 0.000
H24 0.000 0.000 0.000
H25 0.000 0.000 0.000
H26 0.000 0.000 0.000
H27 0.000 0.000 0.000
H28 0.000 0.000 0.000
H29 0.000 0.000 0.000
H30 0.000 0.000 0.000

Forces:
C1 0.0004 0.0001 0.0004
C2 -0.0004 0.0000 -0.0002
O3 0.0001 0.0000 0.0000
C4 0.0000 0.0006 0.0002
C5 -0.0004 -0.0002 -0.0006
C6 -0.0007 -0.0004 0.0003
P7 0.0037 0.0033 -0.0074
C8 -0.0142 -0.0222 0.1030
C9 0.0049 0.0031 -0.0006
O10 0.0000 0.0000 0.0005
C11 0.0001 0.0000 -0.0006
C12 -0.0003 0.0000 0.0005
O13 0.0000 0.0000 0.0001
H14 0.0001 0.0000 -0.0002
H15 -0.0004 0.0000 -0.0001
H16 0.0000 -0.0001 0.0000
H17 0.0000 -0.0001 0.0001
H18 0.0000 -0.0001 0.0000
H19 -0.0001 0.0000 -0.0001
H20 0.0000 -0.0001 0.0001
H21 0.0001 0.0000 -0.0001
H22 0.0149 0.0173 -0.0658
H23 -0.0089 0.0095 -0.0125
H24 0.0014 -0.0101 -0.0164
H25 -0.0004 -0.0003 -0.0011
H26 0.0000 -0.0003 0.0003
H27 -0.0001 0.0000 0.0003
H28 0.0001 0.0000 -0.0001
H29 0.0000 -0.0001 0.0000
H30 0.0001 -0.0001 -0.0001

Work:
C1 0.0000
C2 0.0000
O3 0.0000
C4 0.0000
C5 0.0000
C6 0.0000
P7 0.0000
C8 0.0088
C9 0.0000
O10 0.0000
C11 0.0000
C12 0.0000
O13 0.0000
H14 0.0000
H15 0.0000
H16 0.0000
H17 0.0000
H18 0.0000
H19 0.0000
H20 0.0000
H21 0.0000
H22 0.0000
H23 0.0000
H24 0.0000
H25 0.0000
H26 0.0000
H27 0.0000
H28 0.0000
H29 0.0000
H30 0.0000

Sum of the work: 0.0088 hartree. Energy above the relaxed shape: 0.0082 hartree

N#CCCO[SiH2]C(=O)O

Positions:
N1 0.202 1.454 -7.678
C2 -0.301 0.640 -5.725
C3 -0.629 -0.920 -3.493
C4 1.892 -0.732 -1.902
O5 1.338 -2.190 0.581
Si6 1.269 -1.001 3.605
C7 -1.402 1.549 3.364
O8 -2.366 1.879 1.604
O9 -2.109 2.306 6.055
H10 -2.333 0.078 -2.513
H11 -1.214 -2.614 -4.137
H12 3.401 -1.468 -2.697
H13 1.897 1.288 -1.215
H14 0.375 -3.412 4.642
H15 3.324 0.161 3.817
H16 -3.548 3.331 5.575

Displacements:
N1 -0.204 -0.120 0.001
C2 -0.238 0.152 0.118
C3 -0.061 -0.051 -0.001
C4 0.193 -0.007 -0.175
O5 0.147 0.041 0.148
Si6 0.221 0.141 0.304
C7 0.175 0.206 -0.050
O8 0.276 -0.265 0.048
O9 0.017 0.129 0.297
H10 -0.127 0.121 0.047
H11 -0.238 0.225 -0.213
H12 0.020 0.001 -0.044
H13 -0.158 0.045 0.001
H14 -0.055 -0.154 -0.333
H15 -0.064 0.002 -0.252
H16 -0.108 -0.111 -0.013

Forces:
N1 0.0003 0.0143 -0.0113
C2 0.0099 -0.0138 -0.0082
C3 0.0010 0.0913 0.0396
C4 -0.1369 0.0356 0.1034
O5 0.0112 0.0215 -0.0184
Si6 -0.1147 -0.0665 -0.0845
C7 0.1534 -0.0901 0.2749
O8 -0.1465 0.0729 -0.2217
O9 -0.0053 0.0052 -0.0650
H10 0.0350 -0.0253 -0.0044
H11 -0.0123 -0.0643 -0.0120
H12 0.0734 -0.0306 -0.0385
H13 0.0164 -0.0194 -0.0199
H14 0.0054 0.0066 0.0178
H15 0.1150 0.0577 0.0309
H16 -0.0053 0.0048 0.0173

Work:
N1 0.0009
C2 0.0027
C3 0.0024
C4 0.0224
O5 0.0001
Si6 0.0302
C7 0.0027
O8 0.0352
O9 0.0094
H10 0.0039
H11 0.0045
H12 -0.0016
H13 0.0017
H14 0.0036
H15 0.0075
H16 0.0001

Sum of the work: 0.1257 hartree. Energy above the relaxed shape: 0.1290 hartree

C/C(Cc1ccncc1)=N\O

Positions:
C1 1.879 1.122 -3.615
C2 0.445 2.647 -1.715
C3 0.861 2.217 1.056
C4 0.066 -0.410 1.829
C5 -2.383 -1.258 1.369
C6 -3.050 -3.689 2.093
N7 -1.470 -5.307 3.222
C8 0.871 -4.479 3.654
C9 1.719 -2.080 2.999
N10 -1.201 4.318 -2.293
O11 -1.447 4.519 -4.934
H12 0.577 0.086 -4.827
H13 3.132 -0.209 -2.681
H14 2.978 2.364 -4.835
H15 -0.221 3.622 2.103
H16 2.859 2.483 1.497
H17 -3.748 -0.044 0.450
H18 -4.945 -4.380 1.754
H19 1.984 -5.643 4.459
H20 3.647 -1.531 3.403
H21 -2.705 5.812 -5.099

Displacements:
C1 0.000 0.000 0.000
C2 0.000 0.000 0.000
C3 0.000 0.000 0.000
C4 0.000 0.000 0.000
C5 0.000 0.000 0.000
C6 0.000 0.000 0.000
N7 0.000 0.000 0.000
C8 0.000 0.000 0.000
C9 0.000 0.000 0.000
N10 0.000 0.000 0.000
O11 0.000 0.000 0.000
H12 0.000 0.000 0.000
H13 0.000 0.000 0.000
H14 0.000 0.000 0.000
H15 0.000 0.000 0.000
H16 0.000 0.000 0.000
H17 0.000 0.000 0.000
H18 0.000 0.000 0.000
H19 -0.151 0.160 -0.109
H20 0.000 0.000 0.000
H21 0.000 0.000 0.000

Forces:
C1 -0.0001 0.0003 -0.0001
C2 -0.0003 0.0003 -0.0003
C3 0.0000 -0.0003 0.0000
C4 0.0007 0.0006 -0.0001
C5 0.0000 -0.0005 -0.0001
C6 0.0000 -0.0006 0.0005
N7 -0.0034 0.0012 -0.0015
C8 -0.0748 0.0812 -0.0552
C9 -0.0020 0.0016 -0.0012
N10 0.0000 -0.0001 -0.0001
O11 0.0003 -0.0003 0.0002
H12 0.0000 -0.0001 0.0000
H13 0.0002 -0.0003 0.0001
H14 -0.0001 -0.0001 0.0001
H15 0.0000 0.0002 0.0000
H16 0.0000 0.0000 0.0001
H17 0.0000 0.0001 0.0001
H18 0.0001 0.0001 -0.0001
H19 0.0795 -0.0836 0.0576
H20 0.0001 -0.0001 0.0000
H21 -0.0002 0.0003 0.0000

Work:
C1 0.0000
C2 0.0000
C3 0.0000
C4 0.0000
C5 0.0000
C6 0.0000
N7 0.0000
C8 0.0000
C9 0.0000
N10 0.0000
O11 0.0000
H12 0.0000
H13 0.0000
H14 0.0000
H15 0.0000
H16 0.0000
H17 0.0000
H18 0.0000
H19 0.0158
H20 0.0000
H21 0.0000

Sum of the work: 0.0158 hartree. Energy above the relaxed shape: 0.0139 hartree

C#CCC(=O)O[C@H](C=C)c1ccco1

Positions:
C1 6.692 -1.422 4.441
C2 4.434 -0.903 4.718
C3 1.868 0.089 5.041
C4 0.010 -0.963 3.231
O5 -1.803 -2.007 3.713
O6 1.036 -0.546 0.932
C7 -0.469 -1.275 -1.199
C8 1.137 -1.989 -3.579
C9 3.532 -2.030 -3.409
C10 -2.629 0.648 -1.674
C11 -4.953 0.822 -1.081
C12 -5.759 3.133 -2.131
C13 -3.801 4.250 -3.405
O14 -1.748 2.573 -3.209
H15 8.481 -1.912 4.299
H16 1.157 -0.482 6.970
H17 1.721 2.138 5.104
H18 -1.559 -2.960 -0.453
H19 0.131 -2.462 -5.179
H20 4.770 -2.456 -5.065
H21 4.709 -1.296 -1.554
H22 -5.922 -0.542 0.148
H23 -7.731 4.093 -1.978
H24 -3.587 5.755 -4.335

Displacements:
C1 0.030 0.065 -0.111
C2 -0.086 -0.131 -0.101
C3 -0.043 0.033 -0.120
C4 -0.120 0.006 0.064
O5 0.057 -0.041 0.087
O6 -0.006 0.009 0.087
C7 0.082 0.092 0.019
C8 0.024 -0.049 -0.145
C9 -0.092 -0.146 -0.006
C10 -0.137 0.061 0.102
C11 -0.005 -0.003 -0.010
C12 0.057 -0.021 0.001
C13 0.016 0.107 -0.013
O14 0.023 -0.035 -0.008
H15 -0.071 0.208 -0.020
H16 -0.033 0.050 -0.021
H17 -0.101 0.023 0.039
H18 -0.007 0.102 0.161
H19 0.031 -0.022 -0.037
H20 0.083 -0.109 0.017
H21 0.054 0.078 0.163
H22 0.051 -0.055 0.054
H23 -0.063 0.117 0.000
H24 -0.032 -0.083 0.142

Forces:
C1 -0.1262 0.0298 0.0140
C2 0.0510 0.0036 -0.0087
C3 -0.0028 -0.0098 0.0569
C4 0.1093 0.0490 -0.0340
O5 -0.1085 -0.0554 0.0206
O6 -0.0039 0.0077 -0.0278
C7 -0.0473 -0.0264 0.0023
C8 -0.0632 0.0236 0.0710
C9 0.1274 0.0217 0.0264
C10 0.1507 -0.0231 -0.0457
C11 -0.0810 -0.0105 0.0396
C12 -0.0556 0.0604 -0.0137
C13 -0.0127 -0.1564 0.0867
O14 -0.0273 0.0205 0.0094
H15 0.0721 -0.0210 -0.0066
H16 0.0088 0.0032 -0.0178
H17 0.0082 0.0020 -0.0083
H18 0.0138 0.0094 -0.0168
H19 -0.0211 -0.0093 -0.0312
H20 -0.0139 0.0007 0.0168
H21 -0.0374 -0.0238 -0.0494
H22 0.0017 0.0127 -0.0101
H23 0.0402 -0.0235 -0.0015
H24 0.0178 0.1148 -0.0723

Work:
C1 0.0017
C2 0.0020
C3 0.0035
C4 0.0075
O5 0.0011
O6 0.0012
C7 0.0031
C8 0.0065
C9 0.0075
C10 0.0134
C11 0.0000
C12 0.0022
C13 0.0090
O14 0.0007
H15 0.0047
H16 -0.0001
H17 0.0006
H18 0.0009
H19 -0.0004
H20 0.0005
H21 0.0060
H22 0.0006
H23 0.0026
H24 0.0102

Sum of the work: 0.0849 hartree. Energy above the relaxed shape: 0.0831 hartree

CN(C)[C@H](O)/C=C/CCl

Positions:
C1 -3.733 -0.417 1.690
N2 -2.377 1.752 1.366
C3 0.015 0.880 3.867
C4 -0.625 2.229 -0.440
O5 -2.376 3.536 -1.965
C6 0.312 0.031 -1.963
C7 2.737 -0.626 -2.078
C8 3.652 -2.857 -3.519
Cl9 5.075 -5.124 -1.427
H10 -4.983 0.031 0.121
H11 -2.906 -2.294 1.382
H12 -4.848 -0.486 3.418
H13 1.057 -0.857 3.414
H14 -0.964 0.597 5.655
H15 1.366 2.414 4.105
H16 0.977 3.439 0.057
H17 -3.208 4.716 -0.862
H18 -1.111 -1.070 -2.944
H19 4.158 0.482 -1.101
H20 2.115 -3.816 -4.479
H21 5.113 -2.358 -4.872

Displacements:
C1 0.000 0.000 0.000
N2 -0.553 0.201 -0.577
C3 0.000 0.000 0.000
C4 0.000 0.000 0.000
O5 0.000 0.000 0.000
C6 0.000 0.000 0.000
C7 0.000 0.000 0.000
C8 0.000 0.000 0.000
Cl9 0.000 0.000 0.000
H10 0.000 0.000 0.000
H11 0.000 0.000 0.000
H12 0.000 0.000 0.000
H13 0.000 0.000 0.000
H14 0.000 0.000 0.000
H15 0.000 0.000 0.000
H16 0.000 0.000 0.000
H17 0.000 0.000 0.000
H18 0.000 0.000 0.000
H19 0.000 0.000 0.000
H20 0.000 0.000 0.000
H21 0.000 0.000 0.000

Forces:
C1 -0.0585 -0.0368 -0.0449
N2 0.1116 -0.0039 0.1997
C3 -0.0156 0.0180 -0.0059
C4 -0.0060 0.0048 -0.0686
O5 0.0053 0.0301 -0.0652
C6 0.0029 -0.0012 0.0004
C7 0.0003 0.0001 -0.0004
C8 0.0005 0.0004 -0.0005
Cl9 -0.0002 0.0003 0.0002
H10 -0.0282 -0.0284 -0.0049
H11 0.0078 0.0050 0.0001
H12 0.0046 0.0067 0.0000
H13 -0.0096 0.0042 -0.0105
H14 -0.0073 0.0020 -0.0051
H15 -0.0034 0.0030 -0.0043
H16 -0.0052 -0.0021 0.0095
H17 0.0019 -0.0019 -0.0004
H18 -0.0003 0.0004 0.0002
H19 -0.0003 -0.0003 0.0005
H20 -0.0001 -0.0001 -0.0002
H21 -0.0001 -0.0001 0.0002

Work:
C1 0.0000
N2 0.0889
C3 0.0000
C4 0.0000
O5 0.0000
C6 0.0000
C7 0.0000
C8 0.0000
Cl9 0.0000
H10 0.0000
H11 0.0000
H12 0.0000
H13 0.0000
H14 0.0000
H15 0.0000
H16 0.0000
H17 0.0000
H18 0.0000
H19 0.0000
H20 0.0000
H21 0.0000

Sum of the work: 0.0889 hartree. Energy above the relaxed shape: 0.1150 hartree